Conformers (calculated, isolated molecules, atoms numbered as in the SMILES, hydrogens last, ±0.1 kcal/mol)

CN(CN(C)c1ocnc1NO)c1ccccc1/C=N/O

| conformer | shape | ΔE (kcal/mol) |
| --- | --- | --- |
| 1 | C1-N2-C3-N4 107°; N2-C3-N4-C5 -66°; C3-N4-C6-O7 44°; N9-C10-N11-O12 -93°; C10-N11-O12-H32 45°; hydrogen bond O12-H···O21 1.94 Å | 0.00 |
| 2 | C1-N2-C3-N4 -66°; N2-C3-N4-C5 -54°; C3-N4-C6-O7 -148°; N9-C10-N11-O12 80°; C10-N11-O12-H32 138° | 2.87 |
| 3 | C1-N2-C3-N4 64°; N2-C3-N4-C5 -117°; C3-N4-C6-O7 -100°; N9-C10-N11-O12 140°; C10-N11-O12-H32 132° | 3.60 |
| 4 | C1-N2-C3-N4 -69°; N2-C3-N4-C5 -92°; C3-N4-C6-O7 -92°; N9-C10-N11-O12 130°; C10-N11-O12-H32 133° | 6.18 |

C/C(=C/CC(=O)O)C(C)C

| conformer | shape | ΔE (kcal/mol) |
| --- | --- | --- |
| 1 | C2-C3-C4-C5 86°; C3-C4-C5-O6 -101°; C4-C5-O7-H17 -177°; C1-C2-C8-C9 -74° | 0.00 |
| 2 | C2-C3-C4-C5 82°; C3-C4-C5-O6 -11°; C4-C5-O7-H17 179°; C1-C2-C8-C9 68° | 0.15 |
| 3 | C2-C3-C4-C5 -135°; C3-C4-C5-O6 -7°; C4-C5-O7-H17 179°; C1-C2-C8-C9 -77° | 0.28 |
| 4 | C2-C3-C4-C5 -137°; C3-C4-C5-O6 -11°; C4-C5-O7-H17 178°; C1-C2-C8-C9 -44° | 0.29 |
| 5 | C2-C3-C4-C5 -107°; C3-C4-C5-O6 119°; C4-C5-O7-H17 179°; C1-C2-C8-C9 111° | 2.15 |